Geometry, calculated (isolated molecules, Å, at the energy minimum):

26
C12H11FN2
C 0.585 -0.573 -1.750
C 1.649 -1.437 -2.024
H -0.230 1.588 5.685
H -2.335 1.722 2.128
H -0.288 0.157 -4.965
H -1.430 0.264 5.209
C -1.672 0.978 2.570
C 0.208 -0.276 -0.363
H -0.930 0.675 -2.624
H -0.256 2.449 3.409
C -0.863 1.591 3.675
H 2.829 -2.393 -3.560
H -2.302 0.186 2.979
N 0.967 -0.692 0.650
C -0.804 0.430 1.481
C -0.919 0.440 0.110
H -1.712 0.891 -0.459
H 0.734 -0.420 2.654
C 0.241 -0.280 -4.132
F 1.645 -1.416 -5.633
C 2.012 -1.725 -3.333
N 0.330 -0.256 1.750
H 2.186 -1.883 -1.200
C -0.835 1.122 4.922
C 1.298 -1.139 -4.364
C -0.109 -0.002 -2.816

Structure: C=CCc1cc(-c2ccc(F)cc2)n[nH]1

19
C3H10O4P2
H 0.811 2.797 1.776
P -1.280 -1.856 -0.165
O -1.127 -2.771 0.958
O -2.749 -1.334 -0.408
H -0.013 1.765 -1.250
H 0.701 1.221 2.556
H 1.428 -1.083 -0.725
O -0.472 -0.513 -0.117
H 1.127 -1.195 1.019
H 1.562 1.500 -2.029
H -0.475 1.667 1.300
H -0.960 -3.399 -1.595
H 1.290 2.961 -1.082
H -3.280 -1.437 0.385
P 1.711 1.067 0.354
C 0.952 -0.593 0.126
C 0.565 1.749 1.612
O -0.854 -2.444 -1.570
C 1.063 1.897 -1.146

Structure: CP(C)COP(=O)(O)O

27
C15H10N2
C 1.733 -2.928 -0.077
H -3.194 2.574 1.530
C 1.630 -1.542 -0.056
C 0.669 0.540 -0.013
C -1.423 1.584 0.845
H 2.685 -3.437 -0.111
H 3.600 -0.769 -0.100
C 0.388 -0.870 -0.009
H -1.759 -1.141 0.002
H -2.821 4.593 0.146
C -2.116 3.774 0.114
C -2.328 2.638 0.887
H -1.606 -3.606 -0.026
C 0.545 -3.648 -0.056
C -0.794 -1.626 -0.007
C -0.710 -3.002 -0.028
C -0.993 3.849 -0.703
N 0.634 -6.239 -0.079
H -1.579 0.716 1.471
H -0.824 4.725 -1.313
C 2.035 0.657 -0.063
H 2.643 1.545 -0.059
H 0.764 2.842 -1.410
C -0.293 1.647 0.025
C -0.093 2.792 -0.751
C 0.594 -5.081 -0.070
N 2.615 -0.588 -0.091

Structure: N#Cc1ccc2c(-c3ccccc3)c[nH]c2c1

22
C6H14OSi
H 0.327 0.005 -1.853
H 2.193 -2.805 0.600
H 2.852 -0.107 1.822
O 0.561 -0.231 0.698
H 0.232 1.622 -2.591
H -0.967 2.447 -0.561
H -0.305 1.431 1.567
Si 1.547 -0.808 1.873
H 0.953 -0.540 3.203
H -2.916 0.915 -0.304
H -1.962 -0.333 -2.797
C -1.980 0.525 -0.698
H 1.105 1.755 0.544
C -1.750 0.566 -2.224
H -1.804 -0.475 -0.304
H 0.795 -3.135 1.627
C -0.271 0.911 -1.940
H -2.270 1.409 -2.677
H 2.411 -3.058 2.333
C -0.708 1.386 -0.537
C 0.202 1.142 0.639
C 1.755 -2.622 1.580

Structure: C[SiH2]OCC1CCC1

29
C14H14S
C 2.575 -2.176 -1.329
C 0.968 0.354 -0.649
C -2.018 2.346 0.475
H -3.100 5.503 0.181
C -3.030 4.444 0.375
H -0.253 -1.773 1.671
C -1.033 1.266 0.367
C -1.865 3.668 0.138
H -1.914 0.021 1.884
H 3.531 -1.705 -1.551
C 0.890 -0.790 0.145
C -1.113 0.119 1.162
H 0.467 -3.459 -0.372
H 2.351 -4.394 -1.729
H 1.877 -1.975 -2.141
H 0.088 2.227 -1.193
C -0.168 -0.892 1.047
S -3.607 2.062 1.081
H 1.771 0.451 -1.369
H 2.694 -1.729 0.787
H 3.494 -3.954 -0.447
H -0.940 4.073 -0.242
C 0.022 1.364 -0.545
C 1.912 -1.879 0.037
C 2.569 -3.671 -0.947
C 1.456 -3.357 0.076
H 1.473 -3.877 1.032
H -5.042 4.030 1.165
C -4.054 3.702 0.890

Structure: c1csc(-c2ccc(C3CCC3)cc2)c1

38
C15H21NO
H -0.886 -2.673 -0.203
H -0.916 -5.164 1.823
H 1.731 5.285 -1.296
H -2.125 -0.867 -1.576
H 0.032 0.338 2.722
H -0.461 1.635 0.672
H 2.862 4.485 -3.349
C -1.830 -0.346 -0.664
C -2.214 -1.180 0.553
H 2.868 0.504 -1.770
H 0.262 -0.907 -0.822
C 2.933 2.444 -2.686
H 1.858 1.452 1.554
H -0.128 0.631 -1.555
H -0.739 -4.868 0.084
C 1.590 1.027 0.584
C -0.262 -0.170 1.802
C -0.343 -0.001 -0.692
C -1.749 -0.501 1.841
H 0.320 -1.098 1.758
H -2.324 0.421 1.966
C 1.977 4.238 -1.406
O -3.063 -3.448 1.923
C 0.096 0.693 0.595
H -1.987 -1.148 2.685
H -3.297 -1.303 0.595
H 3.431 2.087 -3.577
H 2.159 0.099 0.476
C 2.615 1.552 -1.666
C 1.664 3.343 -0.391
C 2.614 3.790 -2.559
H -2.404 0.582 -0.626
N -1.653 -2.518 0.425
H 1.174 3.700 0.507
C -2.135 -3.566 1.139
H -2.202 -5.646 0.725
C -1.445 -4.889 0.912
C 1.976 1.987 -0.507

Structure: CC(=O)N[C@@H]1CC[C@H](Cc2ccccc2)CC1